## Conformers of C#Cc1cccc(O[C@@H](C)NC(=O)[C@H]2COCN2)c1C(N)=O, calculated (isolated molecules, atoms numbered as in the SMILES, hydrogens last, from a machine-learned potential, ±0.4 kJ/mol)

conformer: shape, relative energy (kJ/mol)
1: C6-C7-O8-C9 93°; C7-O8-C9-C10 162°; O8-C9-N11-C12 102°; C9-N11-C12-O13 2°; N11-C12-C14-C15 -126°; hydrogen bond N11-H···N18 2.17 Å, 0.0
2: C6-C7-O8-C9 3°; C7-O8-C9-C10 162°; O8-C9-N11-C12 122°; C9-N11-C12-O13 -1°; N11-C12-C14-C15 -128°; hydrogen bond N11-H···N18 2.15 Å, 0.5
3: C6-C7-O8-C9 109°; C7-O8-C9-C10 -176°; O8-C9-N11-C12 101°; C9-N11-C12-O13 7°; N11-C12-C14-C15 99°; hydrogen bond N18-H···O13 2.23 Å; hydrogen bond N21-H···O13 2.03 Å, 2.6
4: C6-C7-O8-C9 58°; C7-O8-C9-C10 103°; O8-C9-N11-C12 81°; C9-N11-C12-O13 10°; N11-C12-C14-C15 89°; hydrogen bond N18-H···O13 2.16 Å, 8.8
5: C6-C7-O8-C9 -68°; C7-O8-C9-C10 -167°; O8-C9-N11-C12 107°; C9-N11-C12-O13 13°; N11-C12-C14-C15 68°; hydrogen bond N11-H···O22 2.04 Å, 13.0